Electron affinities of radicals (calculated, gas phase, 298.15 K, ±0.5 kcal/mol):

radical,anion,electron affinity (kcal/mol)
CN(C)N[CH]C(=O)O,CN(C)N[CH-]C(=O)O,31.3
[NH]C(=O)c1cc2ccc(CO)cc2o1,[NH-]C(=O)c1cc2ccc(CO)cc2o1,76.4
NC(=O)c1cc2ccc(C[O])cc2o1,NC(=O)c1cc2ccc(C[O-])cc2o1,56.5
[CH2]C(=O)OC(C#CC)c1ccccc1,[CH2-]C(=O)OC(C#CC)c1ccccc1,46.5
CCC([NH])(O)CC1CO1,CCC([NH-])(O)CC1CO1,37.8
CCC(N)([O])CC1CO1,CCC(N)([O-])CC1CO1,52.4